Reaction enthalpies from bond strengths, computed (gas phase, 298.15 K, bond dissociation enthalpies in kcal/mol, machine-learned potential, ±0.5 kcal/mol)

CCc1cnno1 + Cl (hydrogen chloride) → CCl (chloromethane) + Cc1cnno1: ΔH 7.1 kcal/mol
  broken: C-C in CCc1cnno1 78.8, Cl-H in Cl (hydrogen chloride) 103.0
  formed: C-Cl in CCl (chloromethane) 83.6, C-H in Cc1cnno1 91.1